## Heats of reaction (calculated, isolated molecules, 298.15 K, from a machine-learned potential, ±3 kJ/mol)

{"reaction": "CC(=O)NCOC(=O)C(N)C(=O)O + O (water) = CC(=O)NCO + NC(C(=O)O)C(=O)O", "type": "hydrolysis of the C(=O)-O bond", "reaction_enthalpy_kj_per_mol": -0.7, "gibbs_energy_of_reaction_kj_per_mol": -4.6}
{"reaction": "CC(=O)NCOC(=O)C(N)C(=O)O + ClCl (chlorine) = NC(C(=O)O)C(=O)OCNC(=O)CCl + Cl (hydrogen chloride)", "type": "chlorination of a saturated carbon", "reaction_enthalpy_kj_per_mol": -105.8, "gibbs_energy_of_reaction_kj_per_mol": -101.2}
{"reaction": "CC(=O)NCOC(=O)C(N)C(C)=O + [H][H] (hydrogen) = CC(=O)NCOC(=O)C(N)C(C)O", "type": "hydrogenation of the C=O bond", "reaction_enthalpy_kj_per_mol": -71.7, "gibbs_energy_of_reaction_kj_per_mol": -32.4}
{"reaction": "CC(=O)NCOC(=O)C(N)C(C)=O + ClCl (chlorine) = CC(=O)NCOC(=O)C(N)(Cl)C(C)=O + Cl (hydrogen chloride)", "type": "chlorination of a saturated carbon", "reaction_enthalpy_kj_per_mol": -122.2, "gibbs_energy_of_reaction_kj_per_mol": -117.5}
{"reaction": "CC(=O)NCOC(=O)C(N)C(F)(F)F + ClCl (chlorine) = NC(C(=O)OCNC(=O)CCl)C(F)(F)F + Cl (hydrogen chloride)", "type": "chlorination of a saturated carbon", "reaction_enthalpy_kj_per_mol": -105.2, "gibbs_energy_of_reaction_kj_per_mol": -99.3}
{"reaction": "CC(=O)NCOC(=O)C(N)C(F)(F)F + ClCl (chlorine) = CC(=O)NCOC(=O)C(N)(Cl)C(F)(F)F + Cl (hydrogen chloride)", "type": "chlorination of a saturated carbon", "reaction_enthalpy_kj_per_mol": -111.7, "gibbs_energy_of_reaction_kj_per_mol": -106.5}